Distorted molecules, computed positions (Å) and forces (eV/Å, ±0.009). Atoms in the order of the SMILES, hydrogens last

C=CCO/C=C\C#N

Energy above the relaxed shape: 1.204 eV

{"atoms": ["C", "C", "C", "O", "C", "C", "C", "N", "H", "H", "H", "H", "H", "H", "H"],
 "positions": [[2.174, 0.573, 1.422], [1.347, -0.41, 1.075], [-0.128, -0.351, 1.296], [-0.88, -0.768, 0.263], [-0.745, 0.397, -0.834], [-1.353, 0.327, -2.027], [-2.149, -0.788, -2.412], [-2.802, -1.685, -2.749], [1.805, 1.479, 1.884], [3.24, 0.494, 1.268], [1.725, -1.313, 0.611], [-0.461, -1.149, 1.954], [-0.419, 0.608, 1.731], [-0.138, 1.255, -0.571], [-1.238, 1.138, -2.727]],
 "forces": [[0.07, -0.026, -0.027], [0.085, 0.096, -0.033], [0.944, -0.754, 2.83], [-0.968, 3.985, -6.633], [-0.835, -2.835, 1.451], [0.174, -0.41, 0.845], [-0.144, -0.193, -0.101], [0.07, 0.107, 0.024], [-0.02, 0.027, 0.007], [0.011, 0.01, 0.013], [-0.009, -0.009, -0.004], [0.668, 0.151, 1.281], [-0.079, 0.11, -0.088], [0.02, -0.333, 0.451], [0.013, 0.075, -0.018]]}

O=C1NC(=O)[C@H](C2CC2)[C@H]1c1ccco1

Energy above the relaxed shape: 3.128 eV

{"atoms": ["O", "C", "N", "C", "O", "C", "C", "C", "C", "C", "C", "C", "C", "C", "O", "H", "H", "H", "H", "H", "H", "H", "H", "H", "H", "H"],
 "positions": [[-2.536, -0.108, -2.271], [-1.821, -0.622, -1.454], [-1.482, -1.777, -1.131], [-0.704, -2.332, -0.325], [-0.442, -3.46, 0.0], [-0.09, -1.042, 0.201], [0.068, -1.02, 1.692], [1.292, -1.621, 2.31], [1.124, -0.127, 2.286], [-0.99, 0.071, -0.37], [-0.276, 1.267, -0.868], [-0.331, 2.584, -0.556], [0.627, 3.237, -1.4], [1.185, 2.262, -2.155], [0.65, 1.049, -1.845], [-2.118, -2.665, -1.852], [0.897, -0.972, -0.265], [-0.855, -1.119, 2.249], [1.179, -2.129, 3.255], [2.016, -2.062, 1.642], [1.733, 0.441, 1.599], [0.899, 0.374, 3.215], [-1.7, 0.4, 0.393], [-0.975, 3.034, 0.177], [0.863, 4.285, -1.439], [1.935, 2.259, -2.924]],
 "forces": [[-0.341, -0.914, -0.41], [0.836, 7.241, 1.258], [-8.971, -12.536, -10.028], [5.035, 1.002, 5.262], [-0.662, -0.452, -0.699], [1.348, 0.413, 1.395], [0.086, 0.162, -0.035], [0.012, -0.009, -0.021], [-0.014, 0.021, 0.089], [0.382, 1.923, 0.529], [0.045, 0.038, 0.183], [0.043, 0.031, -0.061], [-0.001, -0.017, -0.026], [-0.009, 0.008, 0.014], [-0.002, 0.011, 0.003], [2.144, 2.996, 2.45], [0.039, 0.056, 0.023], [-0.014, -0.002, 0.012], [0.001, -0.005, -0.003], [0.0, 0.0, 0.008], [-0.011, 0.004, -0.008], [0.018, -0.007, 0.0], [0.039, 0.031, 0.043], [-0.01, 0.002, 0.023], [-0.003, -0.003, 0.002], [0.01, 0.007, -0.005]]}

C[Si](C)(C)CN(C=O)CC1CCC1

Energy above the relaxed shape: 0.301 eV

{"atoms": ["C", "Si", "C", "C", "C", "N", "C", "O", "C", "C", "C", "C", "C", "H", "H", "H", "H", "H", "H", "H", "H", "H", "H", "H", "H", "H", "H", "H", "H", "H", "H", "H", "H", "H"],
 "positions": [[1.128, -0.504, -1.959], [1.29, -1.579, -0.442], [0.028, -2.964, -0.518], [2.984, -2.339, -0.313], [0.854, -0.572, 1.118], [0.94, 0.883, 0.996], [2.126, 1.429, 0.678], [3.132, 0.782, 0.428], [-0.253, 1.607, 1.265], [-1.289, 1.657, 0.205], [-2.217, 0.425, 0.079], [-3.373, 1.394, -0.249], [-2.553, 2.518, 0.421], [1.297, -1.097, -2.86], [1.863, 0.301, -1.943], [0.133, -0.063, -2.035], [0.077, -3.586, 0.377], [0.213, -3.613, -1.377], [-0.991, -2.583, -0.601], [3.179, -2.992, -1.166], [3.067, -2.946, 0.591], [3.746, -1.565, -0.275], [1.509, -0.895, 1.934], [-0.168, -0.809, 1.414], [2.108, 2.528, 0.657], [-0.645, 1.41, 2.238], [0.129, 2.74, 1.382], [-0.839, 1.886, -0.764], [-1.962, -0.343, -0.647], [-2.368, -0.041, 1.055], [-4.356, 1.17, 0.157], [-3.458, 1.556, -1.321], [-2.789, 2.593, 1.484], [-2.576, 3.511, -0.02]],
 "forces": [[0.01, -0.003, -0.005], [0.0, -0.038, 0.013], [0.012, -0.003, -0.036], [-0.01, -0.008, 0.009], [0.264, -0.202, -0.075], [-0.018, -1.259, -0.048], [-0.025, 0.192, -0.025], [-0.111, -0.005, 0.048], [1.808, 4.828, 0.129], [-0.54, -0.835, -0.452], [-0.221, 0.031, -0.223], [-0.059, -0.027, 0.034], [0.056, -0.021, 0.132], [-0.002, 0.0, 0.007], [0.001, 0.0, -0.005], [-0.011, 0.005, -0.002], [0.001, -0.006, 0.016], [-0.006, 0.012, 0.014], [-0.004, 0.0, -0.004], [0.003, -0.002, -0.005], [-0.002, 0.005, -0.011], [0.009, 0.004, -0.002], [-0.003, -0.028, 0.0], [0.017, 0.001, -0.002], [-0.04, 0.026, 0.018], [-0.416, -0.649, 0.673], [-0.793, -2.039, -0.167], [0.054, 0.004, 0.06], [-0.014, -0.03, -0.025], [0.017, 0.023, -0.018], [0.001, 0.012, -0.009], [0.0, 0.003, -0.033], [-0.002, 0.006, -0.006], [0.025, 0.003, -0.003]]}

CP(C)[C@H]1O[C@H]1N

Energy above the relaxed shape: 0.241 eV

{"atoms": ["C", "P", "C", "C", "O", "C", "N", "H", "H", "H", "H", "H", "H", "H", "H", "H", "H"],
 "positions": [[0.268, -1.632, 1.31], [0.883, -0.286, 0.173], [1.402, 0.982, 1.461], [-0.691, 0.482, -0.227], [-0.66, 1.594, -1.102], [-1.259, 0.414, -1.589], [-0.651, -0.347, -2.582], [-0.389, -1.243, 2.05], [1.102, -2.074, 1.815], [-0.179, -2.391, 0.71], [2.311, 0.661, 1.926], [0.68, 1.122, 2.185], [1.575, 1.959, 0.941], [-1.408, 0.589, 0.556], [-2.33, 0.498, -1.687], [-0.804, 0.046, -3.505], [0.318, -0.383, -2.407]],
 "forces": [[0.704, 0.866, -0.793], [0.787, 0.071, 1.03], [1.02, 0.236, -2.632], [-0.778, -0.583, -0.566], [0.542, 1.281, -0.364], [-0.475, -0.325, 0.743], [-0.762, -0.031, -0.87], [-0.764, 0.243, 0.513], [0.632, -0.213, 0.242], [-0.555, -0.538, -0.324], [0.604, -0.129, 0.21], [-1.662, 0.213, 1.531], [-0.047, -0.854, 0.39], [-0.381, 0.079, 0.733], [-0.162, -0.012, -0.04], [0.002, -0.079, 0.172], [1.294, -0.226, 0.028]]}

C/N=C(\COC)Cc1ccc(C(F)(F)F)cc1

Energy above the relaxed shape: 0.298 eV

{"atoms": ["C", "N", "C", "C", "O", "C", "C", "C", "C", "C", "C", "C", "F", "F", "F", "C", "C", "H", "H", "H", "H", "H", "H", "H", "H", "H", "H", "H", "H", "H", "H"],
 "positions": [[0.896, 1.87, 3.363], [0.869, 0.5, 2.867], [-0.058, 0.173, 2.058], [-1.116, 1.129, 1.559], [-2.187, 0.411, 0.996], [-3.12, 1.272, 0.386], [-0.06, -1.22, 1.483], [0.365, -1.191, 0.034], [-0.528, -1.491, -0.991], [-0.123, -1.45, -2.321], [1.186, -1.103, -2.63], [1.622, -1.01, -4.06], [0.875, -1.771, -4.867], [2.896, -1.387, -4.222], [1.533, 0.248, -4.525], [2.172, -0.776, -1.636], [1.676, -0.841, -0.293], [0.896, 2.603, 2.552], [0.036, 2.075, 4.005], [1.798, 2.011, 3.95], [-1.473, 1.762, 2.38], [-0.666, 1.795, 0.809], [-3.536, 1.98, 1.108], [-2.658, 1.832, -0.432], [-3.92, 0.652, -0.01], [-1.052, -1.657, 1.565], [0.645, -1.806, 2.071], [-1.547, -1.753, -0.746], [-0.819, -1.692, -3.111], [3.108, -0.536, -1.862], [2.372, -0.603, 0.501]],
 "forces": [[-0.004, -0.01, -0.023], [-0.013, 0.006, 0.005], [-0.002, -0.013, -0.002], [-0.026, 0.0, -0.002], [0.031, -0.01, 0.022], [-0.004, 0.009, -0.023], [0.056, 0.049, 0.035], [0.127, 0.006, -0.312], [-0.009, 0.004, 0.034], [0.272, 0.083, 0.161], [1.569, 0.448, 0.501], [-0.15, -0.043, -0.083], [0.007, -0.009, -0.059], [-0.008, 0.007, 0.003], [0.01, 0.007, -0.011], [-6.707, -1.732, 1.671], [1.269, 0.288, -1.182], [0.0, -0.002, 0.004], [0.0, -0.001, 0.002], [0.009, 0.005, 0.009], [0.006, -0.004, -0.006], [0.004, -0.001, -0.003], [-0.005, 0.004, 0.01], [0.002, 0.002, 0.003], [-0.008, 0.004, 0.0], [-0.004, -0.013, -0.012], [-0.007, 0.0, -0.003], [-0.016, -0.004, 0.002], [0.05, 0.014, -0.011], [3.625, 0.927, -0.866], [-0.078, -0.016, 0.133]]}

C[Si](C)(C)[C@H]1CC[C@@H](c2cccs2)C1=O

Energy above the relaxed shape: 4.474 eV

{"atoms": ["C", "Si", "C", "C", "C", "C", "C", "C", "C", "C", "C", "C", "S", "C", "O", "H", "H", "H", "H", "H", "H", "H", "H", "H", "H", "H", "H", "H", "H", "H", "H", "H", "H"],
 "positions": [[-3.131, -0.727, 0.393], [-1.923, 0.511, 0.018], [-2.475, 2.142, -0.401], [-0.817, 0.734, 1.657], [-0.844, -0.173, -1.28], [0.32, 0.796, -1.837], [1.485, -0.052, -2.233], [1.415, -1.181, -1.131], [2.092, -0.899, 0.054], [2.075, -1.443, 1.364], [2.641, -0.963, 2.575], [3.35, 0.29, 2.017], [3.062, 0.535, 0.368], [0.099, -1.38, -0.98], [-0.374, -2.444, -0.507], [-3.848, -0.372, 1.262], [-3.828, -0.787, -0.392], [-2.724, -1.81, 0.676], [-3.049, 2.066, -1.361], [-1.741, 2.855, -0.591], [-3.07, 2.623, 0.267], [-1.412, 1.259, 2.378], [-0.452, -0.214, 2.028], [0.091, 1.365, 1.348], [-1.431, -0.413, -2.178], [-0.161, 1.308, -2.594], [0.644, 1.519, -1.036], [1.504, -0.493, -3.159], [2.389, 0.557, -2.233], [2.004, -2.126, -1.534], [1.482, -2.431, 1.421], [2.804, -1.452, 3.413], [4.024, 0.943, 2.684]],
 "forces": [[-1.98, -2.158, 3.406], [3.252, -0.496, 3.454], [-1.046, -0.53, -3.395], [0.648, 0.605, -2.719], [3.668, -0.152, -2.03], [-1.268, 0.221, 2.278], [0.959, 0.566, 2.701], [7.16, -0.851, -5.708], [3.233, 2.751, 7.491], [-3.087, -4.555, -0.427], [1.647, 6.33, -9.091], [-0.563, -2.229, 3.635], [0.193, 0.572, -0.323], [-9.52, -3.712, 3.041], [0.908, 1.715, -1.095], [1.568, -0.676, -1.264], [-0.898, -0.617, -1.366], [-0.746, 2.505, -0.758], [0.212, 0.205, 0.642], [1.813, 0.88, -0.448], [-2.069, 0.947, 2.181], [-0.142, 0.275, 0.559], [0.005, -0.165, 0.21], [-1.182, -0.753, 0.691], [-0.038, -0.331, 0.235], [-0.356, 1.538, -1.786], [-0.369, -0.654, -0.804], [-0.745, -1.075, -2.273], [0.234, -0.195, 0.392], [-1.641, 1.367, 0.392], [0.805, 1.448, -0.011], [0.48, -1.912, 3.866], [-1.135, -0.865, -1.676]]}